**Geometry (calculated, isolated molecules, Å, at the energy minimum)**

CO[C@H]1CC[C@H]2CC[C@@](F)(CCO)[C@H]21, C11H19FO2

33
C11H19FO2
C -0.8110 -1.4336 -1.2277
H 0.1658 3.3498 -0.3569
H -0.7375 -2.1080 -2.0795
H 0.8505 1.6429 0.9652
H -1.1432 -3.1053 0.0913
H -0.6286 -1.9117 2.0120
C 0.5615 -1.0153 -0.7360
C -1.4583 -2.0668 0.0075
C -1.8799 -0.1717 1.7424
H -1.3444 -0.5330 -1.5309
C 2.7875 0.1454 -1.1907
H -1.5002 1.9601 2.1688
H -2.5992 0.1088 0.9713
C 0.3102 -0.4627 0.6676
C 1.3945 -0.1971 -1.6977
O -0.7348 1.4864 -0.3320
H 1.4858 -0.7509 -2.6345
H -1.3154 3.1473 -1.3198
C -0.9264 -1.2491 1.2005
F 1.2778 -2.2350 -0.5088
H -2.4386 -0.5083 2.6140
C -0.9695 1.0186 2.0356
H -1.4191 3.2953 0.4436
H -2.5468 -2.0529 -0.0400
H 2.7218 0.6007 -0.1957
C -0.8284 2.8927 -0.3825
H 3.1915 -1.7015 -0.7952
H 1.1933 -0.6511 1.2784
C -0.0424 1.0251 0.8212
H 0.8480 0.7231 -1.9005
O 3.6713 -0.9603 -1.1729
H 3.2417 0.8804 -1.8535
H -0.3775 0.8374 2.9357

Rotational constants (GHz): 0.949, 0.591, 0.458

CO[C@H]1CC[C@@H]2CC[C@](F)(CCO)[C@H]21, C11H19FO2

33
C11H19FO2
H -1.0515 2.9985 0.9044
H 3.7500 -1.5773 -0.2126
H 1.9617 -1.3568 1.4391
O 0.3509 1.2696 -1.4330
C 1.7286 -1.7649 0.4534
C -0.7331 -2.3359 0.8162
H -1.9616 -0.2752 -0.7199
F 0.1139 -1.5832 -1.2656
C -1.2299 2.1428 0.2550
C -0.2466 -0.0396 0.5159
H -0.8842 -3.2093 0.1836
H 2.5823 -1.7893 -1.5157
C -2.0335 -1.5163 1.0443
C 0.2878 -1.4114 0.1187
H -2.2054 1.1656 1.9492
C -2.2533 1.1501 0.8576
H 1.9672 0.3637 -1.1876
H 1.0358 2.3530 -2.9952
H 0.9458 1.7840 0.4555
H -3.2742 1.3903 0.5653
C -1.7515 -0.1894 0.3500
C 2.7584 -1.2906 -0.5603
H -0.3173 -2.6844 1.7617
H -1.6049 2.5253 -0.6943
H 1.7128 2.8301 -1.4201
H -2.9147 -2.0266 0.6619
H 0.0486 3.2855 -1.8532
H -0.0665 0.0295 1.5982
H 1.8083 -2.8535 0.5235
C 0.8090 2.5076 -1.9447
O 2.7795 0.1120 -0.7255
C 0.0755 1.3428 -0.0376
H -2.1880 -1.3469 2.1117

Rotational constants (GHz): 0.813, 0.758, 0.457

CC[C@](C)([C@H](F)/C(CO)=N/c1cccnc1)n1nnnc1N, C13H18FN7O

40
C13H18FN7O
N 2.6545 0.3657 -0.4898
H -4.1343 -0.4994 2.0920
H 0.6373 1.6090 1.2318
H 1.6101 -1.7764 -1.8505
H -0.8818 -2.4685 5.1335
H -0.2625 0.9156 2.5829
C -2.9001 -1.8302 4.7880
H 0.2944 3.0498 -2.1400
H -1.6530 0.0488 -1.2432
H -0.6496 -0.5062 -3.3092
H 2.1255 0.6853 -3.8509
N -1.8137 -0.6073 1.0036
N 1.6283 0.8698 -1.2363
C -3.3936 -0.9157 2.7632
C 1.9807 2.1271 -1.5761
C 1.3283 -0.0363 -4.0209
N 3.1741 2.3935 -1.0780
C -0.7649 0.4785 -0.7830
H -0.2599 1.1970 -3.2758
N 1.2717 2.9843 -2.3764
C -0.8143 0.1227 0.6863
F -0.8799 1.8752 -0.8809
H 1.9401 -0.1671 1.2419
H 1.7407 -1.0366 -3.9043
C -1.5697 -2.0114 4.4373
H -3.2606 -2.1404 5.7596
H 1.7217 3.8857 -2.4089
H -0.1062 -1.7153 2.8773
O 1.2542 -0.2540 1.9189
C -2.0683 -1.0202 2.3270
H 1.0058 0.0693 -5.0549
C 0.4632 0.0391 -1.5941
C 0.2269 0.6828 1.6381
C 0.7564 -1.4241 -1.2792
H 0.9617 -1.5833 -0.2251
N 3.5526 1.2813 -0.4158
N -3.8088 -1.2876 3.9700
H -0.1209 -2.0098 -1.5518
C 0.1484 0.2054 -3.0913
C -1.1345 -1.5958 3.1850

Rotational constants (GHz): 0.642, 0.160, 0.149